Bond strengths (computed, isolated molecules, 298.15 K, some bonds left out, machine-learned potential, ±2 kJ/mol)

CCC=CC(=O)CCC

| bond | radicals formed | bond dissociation enthalpy (kJ/mol) |
| --- | --- | --- |
| C-H | CCC=[C]C(=O)CCC + hydrogen atom ([H]) | 458 |
| C-H | CC[C]=CC(=O)CCC + hydrogen atom ([H]) | 451 |
| C-H | [CH2]CC=CC(=O)CCC + hydrogen atom ([H]) | 426 |
| C-H | [CH2]CCC(=O)C=CCC + hydrogen atom ([H]) | 424 |
| C-C | ethyl radical ([CH2]C) + [CH]=CC(=O)CCC | 421 |
| C-H | C[CH]CC(=O)C=CCC + hydrogen atom ([H]) | 413 |
| C-C | [CH]=CCC + CCC[C]=O | 406 |
| C-H | CC[CH]C(=O)C=CCC + hydrogen atom ([H]) | 382 |
| C-C | [CH2]CC(=O)C=CCC + methyl radical ([CH3]) | 374 |
| C-C | [CH2]C(=O)C=CCC + ethyl radical ([CH2]C) | 348 |
| C-C | CCC=C[C]=O + [CH2]CC | 347 |
| C-C | methyl radical ([CH3]) + [CH2]C=CC(=O)CCC | 303 |

C=CC=C(C#N)C=O

| bond | radicals formed | bond dissociation enthalpy (kJ/mol) |
| --- | --- | --- |
| C-C | C=CC=[C]C=O + [C]#N | 553 |
| C-C | vinyl radical ([CH]=C) + [CH]=C(C#N)C=O | 509 |
| C-H | [CH]=CC=C(C#N)C=O + hydrogen atom ([H]) | 470 |
| C-H | C=C[C]=C(C#N)C=O + hydrogen atom ([H]) | 443 |
| C-H | C=[C]C=C(C#N)C=O + hydrogen atom ([H]) | 401 |
| C-C | C=CC=[C]C#N + formyl radical ([CH]=O) | 383 |
| C-H | C=CC=C([C]=O)C#N + hydrogen atom ([H]) | 381 |

N#CCCC(=O)CCO

| bond | radicals formed | bond dissociation enthalpy (kJ/mol) |
| --- | --- | --- |
| C-C | [C]#N + [CH2]CC(=O)CCO | 504 |
| O-H | N#CCCC(=O)CC[O] + hydrogen atom ([H]) | 451 |
| C-O | [CH2]CC(=O)CCC#N + hydroxyl radical ([OH]) | 401 |
| C-H | N#CCCC(=O)C[CH]O + hydrogen atom ([H]) | 397 |
| C-H | N#CCCC(=O)[CH]CO + hydrogen atom ([H]) | 393 |
| C-H | N#CC[CH]C(=O)CCO + hydrogen atom ([H]) | 393 |
| C-H | N#C[CH]CC(=O)CCO + hydrogen atom ([H]) | 391 |
| C-C | N#CCC[C]=O + [CH2]CO | 366 |
| C-C | [CH2]CC#N + O=[C]CCO | 359 |
| C-C | [CH2]C(=O)CCC#N + [CH2]O | 347 |
| C-C | [CH2]C#N + [CH2]C(=O)CCO | 323 |

C#Cc1coc(C#C)n1

| bond | radicals formed | bond dissociation enthalpy (kJ/mol) |
| --- | --- | --- |
| C-C | [C]#C + C#Cc1n[c]co1 | 605 |
| C-C | C#Cc1co[c]n1 + [C]#C | 600 |
| C-H | [C]#Cc1nc(C#C)co1 + hydrogen atom ([H]) | 552 |
| C-H | [C]#Cc1coc(C#C)n1 + hydrogen atom ([H]) | 549 |
| C-H | C#Cc1[c]oc(C#C)n1 + hydrogen atom ([H]) | 510 |

COC(=O)OCP(C)C

| bond | radicals formed | bond dissociation enthalpy (kJ/mol) |
| --- | --- | --- |
| C-O | methoxy radical (C[O]) + CP(C)CO[C]=O | 427 |
| C-H | [CH2]OC(=O)OCP(C)C + hydrogen atom ([H]) | 418 |
| C-H | [CH2]P(C)COC(=O)OC + hydrogen atom ([H]) | 409 |
| C-H | COC(=O)O[CH]P(C)C + hydrogen atom ([H]) | 400 |
| C-O | CO[C]=O + CP(C)C[O] | 396 |
| C-O | methyl radical ([CH3]) + CP(C)COC([O])=O | 367 |
| C-O | COC([O])=O + [CH2]P(C)C | 347 |
| C-P | COC(=O)OC[P]C + methyl radical ([CH3]) | 318 |
| C-P | [CH2]OC(=O)OC + C[P]C | 300 |

COc1cc(C)no1

| bond | radicals formed | bond dissociation enthalpy (kJ/mol) |
| --- | --- | --- |
| C-H | COc1[c]c(C)no1 + hydrogen atom ([H]) | 512 |
| C-C | COc1c[c]no1 + methyl radical ([CH3]) | 457 |
| C-O | methoxy radical (C[O]) + Cc1c[c]on1 | 455 |
| C-H | [CH2]Oc1cc(C)no1 + hydrogen atom ([H]) | 416 |
| C-H | [CH2]c1cc(OC)on1 + hydrogen atom ([H]) | 391 |
| C-O | methyl radical ([CH3]) + Cc1cc([O])on1 | 232 |